**Calculated isomers (isolated molecules, 298.15 K)**

C7H13NOS (±0.8 kJ/mol)

isomer	ΔH relative to the lowest isomer listed (kJ/mol)
C1CO[C@H]2SCNC[C@@H]2C1	0
C1CO[C@H]2SCNC[C@H]2C1	22

C13H19N3O2 (±1.2 kJ/mol)

isomer	ΔH relative to the lowest isomer listed (kJ/mol)
O=C([C@H]1CCc2nnoc2CC1)[C@H]1CCCNC1	0
O=C([C@H]1CCc2nnoc2CC1)[C@@H]1CCCNC1	6

C4H4ClF (±0.7 kJ/mol)

isomer	ΔH relative to the lowest isomer listed (kJ/mol)
F/C=C\C=C/Cl	0
F/C=C/C=C\Cl	3
F/C=C\C=C\Cl	4
F/C=C/C=C/Cl	6

C19H16N4 (±1.4 kJ/mol)

isomer	ΔH relative to the lowest isomer listed (kJ/mol)
C=Cc1cc(C)cc(/C=C/c2cnnc3nnccc23)c1C=C	0
C=Cc1cc(C)cc(/C=C\c2cnnc3nnccc23)c1C=C	2

C10H12N2O4 (±1.1 kJ/mol)

isomer	ΔH relative to the lowest isomer listed (kJ/mol)
O=[N+]([O-])c1ccc(C/C(CCO)=N\O)cc1	0
O=[N+]([O-])c1ccc(C/C(CCO)=N/O)cc1	3

C11H19N5O3S (±1.3 kJ/mol)

isomer	ΔH relative to the lowest isomer listed (kJ/mol)
CS(=O)(=O)[C@H]1CNC[C@H](CNc2cc(NO)ncn2)C1	0
CS(=O)(=O)[C@H]1CNC[C@@H](CNc2cc(NO)ncn2)C1	7

C12H18 (±0.9 kJ/mol)

isomer	ΔH relative to the lowest isomer listed (kJ/mol)
C#CC[C@@H]1CC[C@@H](CC=C)CC1	0
C#CC[C@@H]1CC[C@H](CC=C)CC1	6

C11H14N6O (±1.2 kJ/mol)

isomer	ΔH relative to the lowest isomer listed (kJ/mol)
NCc1cn[nH]c1/C=N/[C@H]1CCc2nonc2C1	0
NCc1cn[nH]c1/C=N\[C@H]1CCc2nonc2C1	32